A relaxed molecule: computed positions (Å); atoms in the order of the SMILES, hydrogens last

atom x y z
C1 -1.50 0.07 -2.44
C2 -1.14 -0.77 -1.47
C3 0.25 -0.86 -0.90
C4 0.74 -2.31 -1.04
C5 2.10 -2.50 -0.52
N6 3.16 -2.63 -0.09
C7 0.28 -0.43 0.57
C8 -0.12 1.03 0.78
C9 -0.03 1.44 2.21
C10 -1.08 1.89 2.89
N11 0.81 1.90 -0.03
O12 2.01 1.81 0.22
O13 0.32 2.62 -0.89
H14 -0.79 0.75 -2.89
H15 -2.51 0.10 -2.81
H16 -1.88 -1.43 -1.03
H17 0.91 -0.22 -1.48
H18 0.07 -2.98 -0.51
H19 0.73 -2.60 -2.09
H20 -0.41 -1.04 1.15
H21 1.29 -0.57 0.97
H22 -1.11 1.23 0.37
H23 0.94 1.34 2.68
H24 -1.00 2.15 3.94
H25 -2.05 2.00 2.42

Bonds of each atom but hydrogen, with their lengths:
C1: C2 1.33, H14 1.08, H15 1.08
C2: C1 1.33, C3 1.51, H16 1.08
C3: C2 1.51, C4 1.54, C7 1.53, H17 1.09
C4: C3 1.54, C5 1.47, H18 1.09, H19 1.09
C5: C4 1.47, N6 1.15
N6: C5 1.15
C7: C3 1.53, C8 1.53, H20 1.09, H21 1.10
C8: C7 1.53, C9 1.49, N11 1.51, H22 1.09
C9: C8 1.49, C10 1.33, H23 1.08
C10: C9 1.33, H24 1.08, H25 1.08
N11: C8 1.51, O12 1.23, O13 1.22
O12: N11 1.23
O13: N11 1.22

Double bonds: C1=C2, C9=C10, N11=O12
Triple bond: C5#N6

SMILES: C=C[C@H](CC#N)C[C@@H](C=C)[N+](=O)[O-]